Calculated reaction thermochemistry (isolated molecules, 298.15 K, ±0.7 kcal/mol):

{"reaction": "O=[N+]([O-])c1ccc(C2C=CC=C2)cc1 + ClCl (chlorine) = O=[N+]([O-])c1ccc(C2C=CC=C2)cc1Cl + Cl (hydrogen chloride)", "type": "chlorination of the aromatic ring", "reaction_enthalpy_kcal_per_mol": -22.2, "gibbs_energy_of_reaction_kcal_per_mol": -21.6, "log10_k": 15.8}
{"reaction": "O=[N+]([O-])c1ccc(C2C=CC=C2)cc1 + Cl (hydrogen chloride) = O=[N+]([O-])c1ccc(C2C=CCC2Cl)cc1", "type": "addition of hydrogen chloride to the C=C bond", "reaction_enthalpy_kcal_per_mol": -11.6, "gibbs_energy_of_reaction_kcal_per_mol": -0.7, "log10_k": 0.5}
{"reaction": "O=[N+]([O-])c1ccc(C2C=CC=C2)cc1 + O (water) = O=[N+]([O-])c1ccc(C2C=CCC2O)cc1", "type": "addition of water to the C=C bond", "reaction_enthalpy_kcal_per_mol": -6.7, "gibbs_energy_of_reaction_kcal_per_mol": 4.8, "log10_k": -3.5}
{"reaction": "O=[N+]([O-])c1ccc(C2C=CC=C2)cc1 + 3 [H][H] (hydrogen) = Nc1ccc(C2C=CC=C2)cc1 + 2 O (water)", "type": "reduction of the nitro group with hydrogen", "reaction_enthalpy_kcal_per_mol": -108.4, "gibbs_energy_of_reaction_kcal_per_mol": -105.3, "log10_k": 77.2}
{"reaction": "CN(C)C1CS1 + ClCl (chlorine) = CN(C)C1(Cl)CS1 + Cl (hydrogen chloride)", "type": "chlorination of a saturated carbon", "reaction_enthalpy_kcal_per_mol": -28.9, "gibbs_energy_of_reaction_kcal_per_mol": -28.1, "log10_k": 20.6}
{"reaction": "CN(C)C1CS1 + OO (hydrogen peroxide) = CN(C)C1CS1=O + O (water)", "type": "oxidation of the sulfur atom with hydrogen peroxide", "reaction_enthalpy_kcal_per_mol": -47.7, "gibbs_energy_of_reaction_kcal_per_mol": -46.6, "log10_k": 34.1}
{"reaction": "CN(C)C1CS1 + ClCl (chlorine) = CN(CCl)C1CS1 + Cl (hydrogen chloride)", "type": "chlorination of a saturated carbon", "reaction_enthalpy_kcal_per_mol": -31.7, "gibbs_energy_of_reaction_kcal_per_mol": -31.3, "log10_k": 22.9}
{"reaction": "O=C(O)c1ccc(Br)cc1 + Cl (hydrogen chloride) = O=C(O)c1ccc(Cl)cc1 + Br (hydrogen bromide)", "type": "exchange of bromine for chlorine", "reaction_enthalpy_kcal_per_mol": 1.0, "gibbs_energy_of_reaction_kcal_per_mol": 1.0, "log10_k": -0.7}
{"reaction": "O=C(O)c1ccc(Br)cc1 + ClCl (chlorine) = O=C(O)c1ccc(Br)c(Cl)c1 + Cl (hydrogen chloride)", "type": "chlorination of the aromatic ring", "reaction_enthalpy_kcal_per_mol": -26.6, "gibbs_energy_of_reaction_kcal_per_mol": -26.0, "log10_k": 19.1}
{"reaction": "O=C(O)c1ccc(Br)cc1 + CN (methylamine) = CNC(=O)c1ccc(Br)cc1 + O (water)", "type": "condensation of the acid with methylamine", "reaction_enthalpy_kcal_per_mol": -5.6, "gibbs_energy_of_reaction_kcal_per_mol": -5.0, "log10_k": 3.7}
{"reaction": "O=C(O)c1ccc(Br)cc1 + ClCl (chlorine) = O=C(O)c1ccc(Br)cc1Cl + Cl (hydrogen chloride)", "type": "chlorination of the aromatic ring", "reaction_enthalpy_kcal_per_mol": -23.2, "gibbs_energy_of_reaction_kcal_per_mol": -22.6, "log10_k": 16.5}
{"reaction": "N#CCNC(=O)CC(F)(F)F + ClCl (chlorine) = N#CCNC(=O)C(Cl)C(F)(F)F + Cl (hydrogen chloride)", "type": "chlorination of a saturated carbon", "reaction_enthalpy_kcal_per_mol": -22.3, "gibbs_energy_of_reaction_kcal_per_mol": -21.6, "log10_k": 15.9}
{"reaction": "N#CCNC(=O)CC(F)(F)F + O (water) = N#CCN + O=C(O)CC(F)(F)F", "type": "hydrolysis of the C(=O)-N bond", "reaction_enthalpy_kcal_per_mol": 4.3, "gibbs_energy_of_reaction_kcal_per_mol": 2.8, "log10_k": -2.1}
{"reaction": "N#CCNC(=O)CC(F)(F)F + C (methane) = CC(=O)NCC#N + CC(F)(F)F", "type": "exchange of groups with methane", "reaction_enthalpy_kcal_per_mol": -2.4, "gibbs_energy_of_reaction_kcal_per_mol": -4.9, "log10_k": 3.6}
{"reaction": "N#CCNC(=O)CC(F)(F)F + O (water) = NC(=O)CNC(=O)CC(F)(F)F", "type": "addition of water to the C≡N bond", "reaction_enthalpy_kcal_per_mol": -23.1, "gibbs_energy_of_reaction_kcal_per_mol": -11.1, "log10_k": 8.1}
{"reaction": "Cc1ccc(C2CCCC2=O)cc1 + O (water) = Cc1ccc(C2CCCC2(O)O)cc1", "type": "hydration of the carbonyl group", "reaction_enthalpy_kcal_per_mol": -5.3, "gibbs_energy_of_reaction_kcal_per_mol": 6.5, "log10_k": -4.8}
{"reaction": "Cc1ccc(C2CCCC2=O)cc1 + O[N+](=O)[O-] (nitric acid) = Cc1ccc(C2CCCC2=O)c([N+](=O)[O-])c1 + O (water)", "type": "nitration of the aromatic ring with nitric acid", "reaction_enthalpy_kcal_per_mol": -29.7, "gibbs_energy_of_reaction_kcal_per_mol": -27.3, "log10_k": 20.0}
{"reaction": "Cc1ccc(C2CCCC2=O)cc1 + O[N+](=O)[O-] (nitric acid) = Cc1ccc(C2CCCC2=O)cc1[N+](=O)[O-] + O (water)", "type": "nitration of the aromatic ring with nitric acid", "reaction_enthalpy_kcal_per_mol": -29.4, "gibbs_energy_of_reaction_kcal_per_mol": -26.8, "log10_k": 19.6}
{"reaction": "Cc1ccc(C2CCCC2=O)cc1 + ClCl (chlorine) = Cc1ccc(C2CCCC2=O)cc1Cl + Cl (hydrogen chloride)", "type": "chlorination of the aromatic ring", "reaction_enthalpy_kcal_per_mol": -30.4, "gibbs_energy_of_reaction_kcal_per_mol": -28.9, "log10_k": 21.2}
{"reaction": "CCNC(=O)NCC(=O)O + C (methane) = CC (ethane) + CNC(=O)NCC(=O)O", "type": "exchange of groups with methane", "reaction_enthalpy_kcal_per_mol": 4.8, "gibbs_energy_of_reaction_kcal_per_mol": 3.5, "log10_k": -2.6}
{"reaction": "CCNC(=O)NCC(=O)O + O (water) = CCN (ethylamine) + O=C(O)CNC(=O)O", "type": "hydrolysis of the C(=O)-N bond", "reaction_enthalpy_kcal_per_mol": 4.5, "gibbs_energy_of_reaction_kcal_per_mol": 2.9, "log10_k": -2.1}
{"reaction": "CCNC(=O)NCC(=O)O + ClCl (chlorine) = CC(Cl)NC(=O)NCC(=O)O + Cl (hydrogen chloride)", "type": "chlorination of a saturated carbon", "reaction_enthalpy_kcal_per_mol": -32.5, "gibbs_energy_of_reaction_kcal_per_mol": -31.5, "log10_k": 23.1}
{"reaction": "CCNC(=O)NCC(=O)O = CCNC(=O)NC + O=C=O (carbon dioxide)", "type": "loss of carbon dioxide", "reaction_enthalpy_kcal_per_mol": -5.3, "gibbs_energy_of_reaction_kcal_per_mol": -16.2, "log10_k": 11.9}
{"reaction": "CC(=O)OCCCCN(C)C + ClCl (chlorine) = CC(=O)OC(Cl)CCCN(C)C + Cl (hydrogen chloride)", "type": "chlorination of a saturated carbon", "reaction_enthalpy_kcal_per_mol": -30.4, "gibbs_energy_of_reaction_kcal_per_mol": -29.7, "log10_k": 21.8}
{"reaction": "CC(=O)OCCCCN(C)C + ClCl (chlorine) = CC(=O)OCCC(Cl)CN(C)C + Cl (hydrogen chloride)", "type": "chlorination of a saturated carbon", "reaction_enthalpy_kcal_per_mol": -30.2, "gibbs_energy_of_reaction_kcal_per_mol": -29.6, "log10_k": 21.7}
{"reaction": "CC(=O)OCCCCN(C)C + O (water) = CC(=O)O (acetic acid) + CN(C)CCCCO", "type": "hydrolysis of the C(=O)-O bond", "reaction_enthalpy_kcal_per_mol": 1.3, "gibbs_energy_of_reaction_kcal_per_mol": 0.2, "log10_k": -0.1}
{"reaction": "CC(=O)OCCCCN(C)C + C (methane) = CCCCOC(C)=O + CN(C)C (trimethylamine)", "type": "exchange of groups with methane", "reaction_enthalpy_kcal_per_mol": 3.9, "gibbs_energy_of_reaction_kcal_per_mol": 1.5, "log10_k": -1.1}
{"reaction": "CN(C)C1CCC(C2CC2)C1 + ClCl (chlorine) = CN(C)C1CCC(C2CC2)C1Cl + Cl (hydrogen chloride)", "type": "chlorination of a saturated carbon", "reaction_enthalpy_kcal_per_mol": -30.9, "gibbs_energy_of_reaction_kcal_per_mol": -29.6, "log10_k": 21.7}
{"reaction": "CN(C)C1CCC(C2CC2)C1 + ClCl (chlorine) = CN(C)C1CCC(Cl)(C2CC2)C1 + Cl (hydrogen chloride)", "type": "chlorination of a saturated carbon", "reaction_enthalpy_kcal_per_mol": -32.9, "gibbs_energy_of_reaction_kcal_per_mol": -31.7, "log10_k": 23.3}
{"reaction": "CN(C)C1CCC(C2CC2)C1 + [H][H] (hydrogen) = CC(C)C1CCC(N(C)C)C1", "type": "opening of the three-membered ring with hydrogen", "reaction_enthalpy_kcal_per_mol": -37.4, "gibbs_energy_of_reaction_kcal_per_mol": -28.8, "log10_k": 21.1}
{"reaction": "CN(C)C1CCC(C2CC2)C1 + [H][H] (hydrogen) = CCCC1CCC(N(C)C)C1", "type": "opening of the three-membered ring with hydrogen", "reaction_enthalpy_kcal_per_mol": -35.9, "gibbs_energy_of_reaction_kcal_per_mol": -28.2, "log10_k": 20.7}
{"reaction": "N#Cc1cocc1Br + Cl (hydrogen chloride) = N#Cc1cocc1Cl + Br (hydrogen bromide)", "type": "exchange of bromine for chlorine", "reaction_enthalpy_kcal_per_mol": 1.6, "gibbs_energy_of_reaction_kcal_per_mol": 1.6, "log10_k": -1.2}
{"reaction": "N#Cc1cocc1Br + ClCl (chlorine) = N#Cc1coc(Cl)c1Br + Cl (hydrogen chloride)", "type": "chlorination of the aromatic ring", "reaction_enthalpy_kcal_per_mol": -25.2, "gibbs_energy_of_reaction_kcal_per_mol": -24.7, "log10_k": 18.1}
{"reaction": "N#Cc1cocc1Br + ClCl (chlorine) = N#Cc1c(Br)coc1Cl + Cl (hydrogen chloride)", "type": "chlorination of the aromatic ring", "reaction_enthalpy_kcal_per_mol": -25.2, "gibbs_energy_of_reaction_kcal_per_mol": -24.8, "log10_k": 18.2}
{"reaction": "N#Cc1cocc1Br + O[N+](=O)[O-] (nitric acid) = N#Cc1c(Br)coc1[N+](=O)[O-] + O (water)", "type": "nitration of the aromatic ring with nitric acid", "reaction_enthalpy_kcal_per_mol": -19.2, "gibbs_energy_of_reaction_kcal_per_mol": -17.9, "log10_k": 13.1}
{"reaction": "C=CC=C(CCO)C(=O)C(F)(F)F + C=CC=C (1,3-butadiene) = C=CC1CC=CCC1(CCO)C(=O)C(F)(F)F", "type": "Diels-Alder reaction with 1,3-butadiene", "reaction_enthalpy_kcal_per_mol": -30.5, "gibbs_energy_of_reaction_kcal_per_mol": -14.8, "log10_k": 10.9}
{"reaction": "C=CC=C(CCO)C(=O)C(F)(F)F + Cl (hydrogen chloride) = C=CCC(Cl)(CCO)C(=O)C(F)(F)F", "type": "addition of hydrogen chloride to the C=C bond", "reaction_enthalpy_kcal_per_mol": -3.8, "gibbs_energy_of_reaction_kcal_per_mol": 7.5, "log10_k": -5.5}
{"reaction": "C=CC=C(CCO)C(=O)C(F)(F)F + [H][H] (hydrogen) = C=CC=C(CCO)C(O)C(F)(F)F", "type": "hydrogenation of the C=O bond", "reaction_enthalpy_kcal_per_mol": -18.2, "gibbs_energy_of_reaction_kcal_per_mol": -8.0, "log10_k": 5.9}
{"reaction": "C=CC=C(CCO)C(=O)C(F)(F)F = C=CC=C(C=C)C(=O)C(F)(F)F + O (water)", "type": "loss of water", "reaction_enthalpy_kcal_per_mol": 10.6, "gibbs_energy_of_reaction_kcal_per_mol": -0.5, "log10_k": 0.4}
{"reaction": "Sc1cnccc1Br + O[N+](=O)[O-] (nitric acid) = O=[N+]([O-])c1cc(Br)c(S)cn1 + O (water)", "type": "nitration of the aromatic ring with nitric acid", "reaction_enthalpy_kcal_per_mol": -27.5, "gibbs_energy_of_reaction_kcal_per_mol": -25.9, "log10_k": 19.0}
{"reaction": "Sc1cnccc1Br + ClCl (chlorine) = Sc1cnc(Cl)cc1Br + Cl (hydrogen chloride)", "type": "chlorination of the aromatic ring", "reaction_enthalpy_kcal_per_mol": -29.6, "gibbs_energy_of_reaction_kcal_per_mol": -29.4, "log10_k": 21.5}
{"reaction": "Sc1cnccc1Br + Cl (hydrogen chloride) = Sc1cnccc1Cl + Br (hydrogen bromide)", "type": "exchange of bromine for chlorine", "reaction_enthalpy_kcal_per_mol": 0.9, "gibbs_energy_of_reaction_kcal_per_mol": 0.9, "log10_k": -0.7}
{"reaction": "Sc1cnccc1Br + O[N+](=O)[O-] (nitric acid) = O=[N+]([O-])c1nccc(Br)c1S + O (water)", "type": "nitration of the aromatic ring with nitric acid", "reaction_enthalpy_kcal_per_mol": -25.0, "gibbs_energy_of_reaction_kcal_per_mol": -23.1, "log10_k": 16.9}
{"reaction": "CC(=O)OCC(O)C(O)S(C)(=O)=O + ClCl (chlorine) = CC(=O)OCC(O)C(O)(Cl)S(C)(=O)=O + Cl (hydrogen chloride)", "type": "chlorination of a saturated carbon", "reaction_enthalpy_kcal_per_mol": -28.5, "gibbs_energy_of_reaction_kcal_per_mol": -28.0, "log10_k": 20.6}
{"reaction": "CC(=O)OCC(O)C(O)S(C)(=O)=O + O (water) = CC(=O)O (acetic acid) + CS(=O)(=O)C(O)C(O)CO", "type": "hydrolysis of the C(=O)-O bond", "reaction_enthalpy_kcal_per_mol": 2.0, "gibbs_energy_of_reaction_kcal_per_mol": -0.4, "log10_k": 0.3}
{"reaction": "CC(=O)OCC(O)C(O)S(C)(=O)=O = CC(=O)OCC(O)=CS(C)(=O)=O + O (water)", "type": "loss of water", "reaction_enthalpy_kcal_per_mol": 4.4, "gibbs_energy_of_reaction_kcal_per_mol": -7.7, "log10_k": 5.6}
{"reaction": "CC(=O)OCC(O)C(O)S(C)(=O)=O = CC(=O)OCC=C(O)S(C)(=O)=O + O (water)", "type": "loss of water", "reaction_enthalpy_kcal_per_mol": 8.8, "gibbs_energy_of_reaction_kcal_per_mol": -2.9, "log10_k": 2.1}